Calculated positions (Å) and forces (eV/Å, ±0.009), one bond to hydrogen stretched or pressed. Atoms in the order of the SMILES, hydrogens last

| molecule | bond | relaxed length (Å) | length (Å) | force on H, away from its neighbour (eV/Å) | energy above the relaxed shape (eV) |
| --- | --- | --- | --- | --- | --- |
| O=CCOC(=O)OCC1CCC1 | C3–H14 | 1.090 | 1.307 | -3.969 | 0.529 |
| C=C/C=C\[Si](C)(C)C | C7–H18 | 1.091 | 1.005 | 3.692 | 0.147 |
| C=C[C@@H]1C[C@H]1/C=C\COC | C8–H20 | 1.094 | 1.423 | -4.186 | 0.942 |
| CC(=O)CCC(=S)OCOc1ccccc1 | C1–H19 | 1.090 | 1.003 | 3.701 | 0.147 |
| O=C(/C=C/CF)CCCl | C8–H17 | 1.084 | 0.954 | 6.548 | 0.375 |
| CC(=O)Oc1cccc(CC2CCC2)c1 | C7–H20 | 1.080 | 1.297 | -4.189 | 0.555 |

## O=CCOC(=O)OCC1CCC1

24
positions, forces
O 1.919 -0.904 2.123 0.003 0.010 -0.056
C 1.461 -0.640 3.202 0.090 0.138 0.184
C 0.679 0.616 3.500 1.710 1.875 2.227
O 0.553 1.446 2.366 0.138 0.029 0.203
C -0.296 0.962 1.445 -0.062 -0.021 -0.023
O -1.011 0.009 1.605 0.005 -0.011 0.010
O -0.218 1.738 0.376 0.034 0.014 0.039
C -0.979 1.300 -0.770 -0.040 -0.030 -0.001
C -0.140 0.419 -1.653 0.001 -0.013 -0.010
C -0.811 -0.177 -2.911 -0.005 0.002 0.023
C 0.025 -1.456 -2.681 -0.001 -0.007 -0.018
C 0.191 -1.025 -1.208 0.032 0.019 0.012
H 1.588 -1.313 4.067 -0.023 0.006 0.002
H 1.321 1.314 4.400 -1.943 -2.144 -2.717
H -0.296 0.335 3.900 0.065 0.119 0.144
H -1.873 0.781 -0.426 0.017 0.007 -0.008
H -1.261 2.218 -1.280 -0.002 0.010 -0.005
H 0.775 0.947 -1.929 -0.001 -0.008 0.005
H -1.870 -0.368 -2.727 0.009 0.006 -0.002
H -0.702 0.357 -3.851 0.004 -0.003 -0.006
H -0.450 -2.414 -2.880 0.006 0.006 -0.003
H 0.971 -1.407 -3.219 -0.009 0.001 0.006
H 1.143 -1.199 -0.712 -0.019 -0.002 -0.013
H -0.610 -1.422 -0.587 -0.010 -0.003 0.006

## C=C/C=C\[Si](C)(C)C

22
positions, forces
C -1.827 1.413 2.819 -0.004 0.002 0.028
C -1.148 0.863 1.805 0.022 -0.023 -0.025
C -0.544 -0.458 1.879 -0.009 0.019 0.000
C 0.147 -1.057 0.888 -0.001 -0.021 0.013
Si 0.522 -0.393 -0.820 0.022 0.058 -0.027
C 1.537 1.174 -0.716 0.009 0.000 -0.001
C -1.055 -0.066 -1.770 1.936 2.887 0.183
C 1.511 -1.705 -1.709 -0.008 0.013 0.007
H -2.264 2.397 2.740 -0.005 0.000 -0.001
H -1.953 0.882 3.754 -0.004 0.008 -0.002
H -1.037 1.417 0.881 -0.002 0.005 -0.005
H -0.681 -0.972 2.826 0.000 -0.010 0.009
H 0.531 -2.049 1.120 -0.004 0.014 -0.009
H 2.456 1.002 -0.155 0.010 0.002 -0.003
H 0.995 1.980 -0.222 -0.003 0.003 0.006
H 1.812 1.520 -1.715 -0.002 -0.005 0.006
H -1.661 0.709 -1.302 0.045 0.069 0.005
H -1.617 -0.897 -1.824 -2.047 -3.066 -0.196
H -0.830 0.254 -2.789 0.043 0.060 0.014
H 0.948 -2.635 -1.790 -0.006 -0.014 -0.002
H 1.769 -1.382 -2.718 0.000 0.001 -0.008
H 2.441 -1.923 -1.181 0.007 -0.002 0.010

## C=C[C@@H]1C[C@H]1/C=C\COC

24
positions, forces
C -0.192 -1.264 -3.751 -0.027 -0.013 -0.009
C 0.736 -1.148 -2.801 0.024 0.006 0.026
C 0.662 -1.744 -1.449 0.003 -0.005 0.005
C -0.624 -2.236 -0.871 -0.008 -0.032 -0.009
C -0.020 -0.961 -0.335 -0.024 -0.015 -0.030
C 0.585 -0.968 1.006 0.007 -0.025 -0.060
C 0.682 0.058 1.855 -0.241 0.061 -0.277
C 0.211 1.452 1.613 -2.207 0.250 -2.120
O -0.463 1.904 2.772 0.142 -0.188 -0.672
C -0.860 3.247 2.637 -0.009 0.141 0.050
H -0.075 -0.772 -4.705 0.004 0.000 -0.007
H -1.085 -1.856 -3.604 0.008 0.013 0.003
H 1.623 -0.558 -3.004 -0.003 -0.001 -0.004
H 1.556 -2.266 -1.131 0.003 -0.009 -0.005
H -1.521 -2.147 -1.466 0.016 0.011 0.024
H -0.587 -3.104 -0.230 0.002 -0.014 -0.001
H -0.498 -0.049 -0.661 0.035 -0.055 0.005
H 0.999 -1.923 1.317 -0.001 0.008 0.008
H 1.158 -0.098 2.815 -0.012 0.038 0.027
H -0.653 1.533 0.485 2.563 -0.122 3.310
H 1.069 2.111 1.416 -0.287 0.037 -0.269
H -1.544 3.376 1.793 0.016 -0.062 -0.011
H 0.006 3.900 2.486 -0.015 -0.010 -0.006
H -1.367 3.531 3.554 0.012 -0.014 0.019

## CC(=O)CCC(=S)OCOc1ccccc1

30
positions, forces
C 2.782 3.213 0.246 -0.543 -2.181 -2.640
C 1.961 2.039 0.700 0.002 -0.030 -0.082
O 0.954 1.694 0.118 -0.033 -0.023 0.004
C 2.463 1.292 1.917 -0.035 0.003 -0.006
C 1.616 0.072 2.230 0.009 -0.011 -0.024
C 1.626 -0.941 1.113 -0.001 0.018 0.020
S 2.959 -1.376 0.270 0.007 -0.003 -0.009
O 0.414 -1.443 0.936 -0.004 0.000 0.003
C 0.223 -2.364 -0.153 0.026 -0.018 0.020
O -1.121 -2.650 -0.225 -0.017 -0.004 -0.005
C -1.937 -1.711 -0.818 -0.015 0.004 -0.003
C -1.558 -0.396 -1.062 -0.025 0.006 -0.010
C -2.471 0.461 -1.676 0.027 -0.009 0.009
C -3.739 0.023 -2.029 -0.017 -0.046 0.011
C -4.105 -1.296 -1.764 0.004 0.021 -0.002
C -3.208 -2.164 -1.161 0.005 0.007 -0.007
H 3.758 2.858 -0.085 -0.004 -0.055 -0.065
H 2.282 3.724 -0.572 0.001 -0.057 -0.036
H 2.939 3.848 1.006 0.576 2.340 2.809
H 3.501 1.008 1.739 0.029 -0.009 -0.003
H 2.465 1.982 2.763 0.001 0.011 0.018
H 2.003 -0.420 3.124 -0.004 0.002 0.008
H 0.582 0.355 2.416 -0.003 0.004 -0.001
H 0.609 -1.904 -1.062 -0.003 0.008 -0.011
H 0.751 -3.286 0.071 0.000 0.003 -0.004
H -0.596 -0.013 -0.760 0.016 0.009 0.005
H -2.177 1.484 -1.863 0.001 0.004 0.002
H -4.438 0.697 -2.501 -0.007 0.011 -0.007
H -5.090 -1.651 -2.032 0.008 0.005 0.000
H -3.468 -3.191 -0.954 -0.003 -0.009 0.005

## O=C(/C=C/CF)CCCl

17
positions, forces
O -0.460 -0.417 -1.644 0.015 -0.024 0.038
C -0.214 -0.442 -0.454 -0.002 0.032 -0.030
C 0.205 0.770 0.297 -0.005 -0.037 0.022
C 0.352 1.936 -0.331 0.020 0.016 0.022
C 0.775 3.198 0.328 0.000 0.020 -0.018
F 0.981 3.018 1.681 0.002 -0.003 -0.003
C -0.315 -1.716 0.351 -0.076 0.023 0.064
C -0.714 -2.893 -0.509 -4.302 1.170 4.511
Cl -0.817 -4.373 0.484 -0.008 -0.028 0.020
H 0.393 0.682 1.359 -0.006 0.001 -0.021
H 0.159 1.985 -1.396 -0.006 0.000 -0.013
H 1.707 3.563 -0.108 -0.018 -0.004 0.008
H 0.013 3.970 0.204 0.008 -0.011 0.001
H 0.645 -1.899 0.839 0.000 -0.001 -0.007
H -1.038 -1.561 1.155 0.019 0.011 0.007
H -1.685 -2.741 -0.966 -0.062 0.023 0.082
H -0.073 -3.056 -1.197 4.422 -1.187 -4.682

## CC(=O)Oc1cccc(CC2CCC2)c1

31
positions, forces
C -4.105 0.904 -2.387 0.021 -0.029 -0.022
C -2.762 0.924 -1.723 -0.008 0.013 0.002
O -1.715 0.655 -2.238 0.005 -0.004 -0.007
O -2.895 1.299 -0.419 0.012 0.018 0.021
C -1.738 1.351 0.356 0.037 -0.075 0.005
C -1.394 2.568 0.917 0.004 0.277 0.073
C -0.279 2.628 1.746 0.973 3.225 1.560
C 0.473 1.486 1.991 0.138 0.225 0.168
C 0.120 0.261 1.423 -0.054 -0.020 -0.055
C 0.983 -0.955 1.616 0.020 0.035 0.003
C 2.078 -1.021 0.564 -0.011 0.008 -0.003
C 2.967 -2.280 0.476 -0.024 -0.031 -0.002
C 2.961 -2.113 -1.059 0.005 0.009 0.009
C 1.683 -1.258 -0.912 0.008 0.004 0.006
C -1.004 0.201 0.603 -0.003 0.018 0.002
H -4.744 0.177 -1.889 -0.004 0.004 -0.001
H -3.984 0.641 -3.432 -0.007 0.008 0.023
H -4.578 1.878 -2.293 -0.002 0.013 0.003
H -1.995 3.442 0.708 0.004 -0.026 -0.002
H 0.057 3.757 2.289 -1.087 -3.646 -1.752
H 1.344 1.541 2.633 -0.022 -0.014 -0.020
H 0.373 -1.858 1.545 -0.017 -0.011 0.004
H 1.430 -0.941 2.612 0.000 0.000 0.002
H 2.707 -0.130 0.632 0.001 0.006 -0.004
H 2.402 -3.166 0.775 0.015 0.019 -0.004
H 3.923 -2.274 0.997 0.001 0.000 -0.001
H 2.907 -3.010 -1.671 0.002 -0.001 0.003
H 3.803 -1.507 -1.390 -0.002 -0.002 -0.006
H 0.789 -1.882 -0.971 -0.002 -0.001 0.000
H 1.549 -0.394 -1.558 -0.001 -0.005 0.004
H -1.302 -0.732 0.147 -0.001 -0.017 -0.008